# Geometry, computed (isolated molecules, Å, at the energy minimum)

40
C14H19BN2O3S
C 3.5112 2.7548 -1.6661
H -1.3794 -1.7846 -1.2280
C 0.8178 -0.0518 -1.5267
C 2.8839 1.5808 -0.8951
S 2.2296 3.4296 -2.8115
H 2.4157 0.6195 -2.7353
H -1.1645 -1.1477 6.2756
H 1.2241 -1.0579 -1.4535
H -2.0381 -2.5955 1.6271
H -0.2177 0.1218 4.3902
H 0.6010 1.4419 -4.3275
C 1.0298 2.1585 -2.3476
H 0.4336 2.5512 -1.5168
H 3.8553 3.5469 -1.0066
N 0.2100 0.2259 -0.2330
H 3.6504 0.8711 -0.5851
H 0.2410 -0.6491 -3.4907
C -0.1340 0.0766 -2.7592
H -2.9720 -3.8727 3.5138
C 1.8751 0.9962 -1.8597
B -1.6479 -0.3419 -2.5495
C -0.2100 -0.7719 0.5907
C 0.1015 1.5062 -3.3611
H -2.5426 -3.1665 5.8480
H -0.8291 2.0490 -3.4998
O -2.0626 -1.3845 -1.7889
C -2.3691 -2.9979 3.7124
O -0.2836 -1.9398 0.2229
H 4.3513 2.4159 -2.2688
C -0.8284 -0.7524 4.2012
C -1.0707 -1.1531 2.8875
C -1.3609 -1.4706 5.2631
N -0.5474 -0.3518 1.8545
H 2.3838 1.9493 0.0028
C -1.8504 -2.2819 2.6400
H 0.0889 1.1805 0.0541
O -2.5939 0.3597 -3.2441
H -3.4674 -0.0093 -3.0937
C -2.1319 -2.6019 5.0240
H -0.2024 0.5473 2.1403

Structure: O=C(Nc1ccccc1)N[C@@H]1[C@@H]2CCS[C@H]2C[C@@H]1B(O)O